## Bond lengths and angles of C=CC[C@@H]1O[C@@H]1Cl (computed, isolated molecules, atoms numbered as in the SMILES, hydrogens last)

| bond | length (Å) |
| --- | --- |
| C1=C2 | 1.332 |
| C2-C3 | 1.499 |
| C3-C4 | 1.503 |
| C4-O5 | 1.447 |
| O5-C6 | 1.396 |
| C6-Cl7 | 1.757 |
| C6-C4 | 1.459 |

| angle | value (degrees) |
| --- | --- |
| C1-C2-C3 | 124.2 |
| C2-C3-C4 | 110.2 |
| C3-C4-O5 | 117.4 |
| C3-C4-C6 | 122.6 |
| O5-C4-C6 | 57.4 |
| C4-O5-C6 | 61.7 |
| O5-C6-Cl7 | 117.1 |
| O5-C6-C4 | 60.9 |
| Cl7-C6-C4 | 121.0 |